**Tautomers, computed (gas phase, 298.15 K, from a machine-learned potential, ±2 kJ/mol)**

{"tautomer_a": "CSC(CC=O)CCCl", "tautomer_b": "CSC(C=CO)CCCl", "delta_h_a_to_b_kj_per_mol": 27, "delta_g_a_to_b_kj_per_mol": 29}
{"tautomer_a": "Fc1nc2ccc(Cl)cc2[nH]1", "tautomer_b": "Fc1nc2cc(Cl)ccc2[nH]1", "delta_h_a_to_b_kj_per_mol": 0, "delta_g_a_to_b_kj_per_mol": 0}
{"tautomer_a": "CC(C)CC(=O)CC=[N+]=[N-]", "tautomer_b": "CC(C)CC(O)=CC=[N+]=[N-]", "delta_h_a_to_b_kj_per_mol": 23, "delta_g_a_to_b_kj_per_mol": 24}
{"tautomer_a": "CC(C)CC(=O)CC=[N+]=[N-]", "tautomer_b": "CC(C)CC(=O)C=C[NH+]=[N-]", "delta_h_a_to_b_kj_per_mol": 118, "delta_g_a_to_b_kj_per_mol": 122}
{"tautomer_a": "CC(C)CC(=O)CC=[N+]=[N-]", "tautomer_b": "CC(C)C=C(O)C=C[NH+]=[N-]", "delta_h_a_to_b_kj_per_mol": 151, "delta_g_a_to_b_kj_per_mol": 153}
{"tautomer_a": "CC(C)CC(=O)CC=[N+]=[N-]", "tautomer_b": "CC(C)C=C(O)CC=[N+]=[N-]", "delta_h_a_to_b_kj_per_mol": 46, "delta_g_a_to_b_kj_per_mol": 46}
{"tautomer_a": "COC(=O)c1cccc(NC(=O)CF)c1", "tautomer_b": "COC(=O)c1cccc(NC(O)=CF)c1", "delta_h_a_to_b_kj_per_mol": 112, "delta_g_a_to_b_kj_per_mol": 112}
{"tautomer_a": "COC(=O)c1cccc(NC(=O)CF)c1", "tautomer_b": "COC(=O)c1cccc(N=C(O)CF)c1", "delta_h_a_to_b_kj_per_mol": 65, "delta_g_a_to_b_kj_per_mol": 63}
{"tautomer_a": "C#CCC(OC(C)=O)c1ccc(Cl)cc1", "tautomer_b": "C#CCC(OC(=C)O)c1ccc(Cl)cc1", "delta_h_a_to_b_kj_per_mol": 108, "delta_g_a_to_b_kj_per_mol": 110}
{"tautomer_a": "CS(=O)(=O)CNC(=O)c1cccc([N+](=O)[O-])c1", "tautomer_b": "CS(=O)(=O)CN=C(O)c1cccc([N+](=O)[O-])c1", "delta_h_a_to_b_kj_per_mol": 39, "delta_g_a_to_b_kj_per_mol": 42}